Calculated torsional energies (isolated molecules, the rest relaxed at each angle, atoms numbered as in the SMILES, hydrogens last, ±0.1 kcal/mol)

O=[N+]([O-])[C@@H]1C[N@@]1Cl:

O1-N2-C4-C5 angle (degrees): torsional energy (kcal/mol)
- -150: 0.0
- -120: 1.0
- -90: 2.4
- -60: 2.9
- -30: 2.0
- 0: 0.6
- 30: 0.0
- 60: 1.1
- 90: 2.4
- 120: 2.9
- 150: 2.0
- 180: 0.6

N#Cc1ccc(-c2cc(=O)cco2)cc1:

C5-C6-C7-C8 angle (degrees): torsional energy (kcal/mol)
- -150: 0.0
- -120: 1.7
- -90: 3.4
- -60: 1.8
- -30: 0.0
- 0: 0.1
- 30: 0.0
- 60: 1.8
- 90: 3.4
- 120: 1.7
- 150: 0.0
- 180: 0.1